Conformers of C[C@@H](C1CCCCC1)[C@@H](S)[C@@H]1OCC[C@@H]1S(C)(=O)=O, computed (isolated molecules, atoms numbered as in the SMILES, hydrogens last, ±0.004 eV)

| conformer | shape | ΔE (eV) |
| --- | --- | --- |
| 1 | C1-C2-C3-C4 -73°; C1-C2-C9-S10 -61°; C2-C9-S10-H36 -31°; C2-C9-C11-O12 179°; C14-C15-S16-C17 74°; C2 on C3 equatorial | 0.000 |
| 2 | C1-C2-C3-C4 40°; C1-C2-C9-S10 -56°; C2-C9-S10-H36 64°; C2-C9-C11-O12 176°; C14-C15-S16-C17 75°; C2 on C3 equatorial | 0.096 |
| 3 | C1-C2-C3-C4 -47°; C1-C2-C9-S10 140°; C2-C9-S10-H36 -179°; C2-C9-C11-O12 -167°; C14-C15-S16-C17 -55°; C2 on C3 equatorial | 0.126 |
| 4 | C1-C2-C3-C4 -57°; C1-C2-C9-S10 -68°; C2-C9-S10-H36 78°; C2-C9-C11-O12 -84°; C14-C15-S16-C17 -46° | 0.174 |
| 5 | C1-C2-C3-C4 69°; C1-C2-C9-S10 63°; C2-C9-S10-H36 -150°; C2-C9-C11-O12 -65°; C14-C15-S16-C17 70° | 0.178 |